Bond dissociation enthalpy by substituent, calculated (isolated molecules, 298.15 K, ±0.5 kcal/mol):

{"substituent": "cyclopropyl", "molecule": "CCCC(=O)CC1CC1", "product": "CCC[C]=O + [CH2]C1CC1", "bond_dissociation_enthalpy_kcal_per_mol": 80.5}
{"substituent": "isopropyl", "molecule": "CCCC(=O)CC(C)C", "product": "CCC[C]=O + [CH2]C(C)C", "bond_dissociation_enthalpy_kcal_per_mol": 84.1}
{"substituent": "methyl", "molecule": "CCCC(=O)CC", "product": "CCC[C]=O + [CH2]C", "bond_dissociation_enthalpy_kcal_per_mol": 83.5}
{"substituent": "hydroxy", "molecule": "CCCC(=O)CO", "product": "CCC[C]=O + [CH2]O", "bond_dissociation_enthalpy_kcal_per_mol": 82.5}
{"substituent": "acetyl", "molecule": "CCCC(=O)CC(C)=O", "product": "CCC[C]=O + [CH2]C(C)=O", "bond_dissociation_enthalpy_kcal_per_mol": 77.6}
{"substituent": "mercapto", "molecule": "CCCC(=O)CS", "product": "CCC[C]=O + [CH2]S", "bond_dissociation_enthalpy_kcal_per_mol": 77.1}
{"substituent": "ethyl", "molecule": "CCCC(=O)CCC", "product": "[CH2]CC + CCC[C]=O", "bond_dissociation_enthalpy_kcal_per_mol": 83.8}
{"substituent": "carboxy", "molecule": "CCCC(=O)CC(=O)O", "product": "CCC[C]=O + [CH2]C(=O)O", "bond_dissociation_enthalpy_kcal_per_mol": 78.5}
{"substituent": "methylthio", "molecule": "CCCC(=O)CSC", "product": "CCC[C]=O + [CH2]SC", "bond_dissociation_enthalpy_kcal_per_mol": 76.8}
{"substituent": "vinyl", "molecule": "C=CCC(=O)CCC", "product": "[CH2]C=C + CCC[C]=O", "bond_dissociation_enthalpy_kcal_per_mol": 68.6}
{"substituent": "phosphonooxy", "molecule": "CCCC(=O)COP(=O)(O)O", "product": "CCC[C]=O + [CH2]OP(=O)(O)O", "bond_dissociation_enthalpy_kcal_per_mol": 86.9}
{"substituent": "isopropenyl", "molecule": "C=C(C)CC(=O)CCC", "product": "[CH2]C(=C)C + CCC[C]=O", "bond_dissociation_enthalpy_kcal_per_mol": 70.6}